**Computed proton affinities (isolated molecules, 298.15 K, ±2 kJ/mol)**

C=CCC(Cl)CCc1ccc(N)cc1:

{"ion_formed": "C=CCC(Cl)CCc1ccc([NH3+])cc1", "atom": "N", "proton_affinity_kj_per_mol": 888.2}

C=CCCCC(Cl)c1ccc(C#N)cc1:

{"ion_formed": "C=CCCCC(Cl)c1ccc(C#[NH+])cc1", "atom": "N", "proton_affinity_kj_per_mol": 814.8}

CC#CC(Cl)CCC1CO1:

{"ion_formed": "CC#CC(Cl)CCC1C[OH+]1", "atom": "O", "proton_affinity_kj_per_mol": 847.7}

CC#CC(Cl)CCCN:

{"ion_formed": "CC#CC(Cl)CCC[NH3+]", "atom": "N", "proton_affinity_kj_per_mol": 954.4}

CC(=O)C(Cl)CCCN:

{"ion_formed": "CC(=O)C(Cl)CCC[NH3+]", "atom": "N", "proton_affinity_kj_per_mol": 961.1}

CC(=O)C(Cl)CC[Si](C)(C)C:

{"ion_formed": "CC(=[OH+])C(Cl)CC[Si](C)(C)C", "atom": "O", "proton_affinity_kj_per_mol": 836.7}

CC(=O)C(Cl)CCc1ccccc1:

{"ion_formed": "CC(=[OH+])C(Cl)CCc1ccccc1", "atom": "O", "proton_affinity_kj_per_mol": 837.8}

CC(=O)NC(Cl)CCC(C)(C)C:

{"ion_formed": "CC(=[OH+])NC(Cl)CCC(C)(C)C", "atom": "O", "proton_affinity_kj_per_mol": 882.2}